Bonds broken and formed, computed (gas phase, 298.15 K, bond dissociation enthalpies in kJ/mol, from a machine-learned potential, ±2 kJ/mol)

CSCSSCN + O (water) → CO (methanol) + NCSSCS: ΔH 57.4 kJ/mol
  broken: C-S in CSCSSCN 305.6, O-H in O (water) 496.4
  formed: C-O in CO (methanol) 384.1, S-H in NCSSCS 360.5

CC(C)N1C=CCC1 + Cl (hydrogen chloride) → CC(C)(Cl)N1C=CCC1 + [H][H] (hydrogen): ΔH 30.8 kJ/mol
  broken: C-H in CC(C)N1C=CCC1 377.9, Cl-H in Cl (hydrogen chloride) 431.1
  formed: C-Cl in CC(C)(Cl)N1C=CCC1 342.8, H-H in [H][H] (hydrogen) 435.4